**Computed bonds broken and formed (isolated molecules, 298.15 K, bond dissociation enthalpies in kcal/mol, machine-learned potential, ±0.5 kcal/mol)**

CC1CNC1[N+](=O)[O-] + chlorine (ClCl) -> O=[N+]([O-])C1NCC1CCl + hydrogen chloride (Cl); broken C-H in CC1CNC1[N+](=O)[O-] 101.4, Cl-Cl in chlorine (ClCl) 57.8; formed C-Cl in O=[N+]([O-])C1NCC1CCl 83.2, H-Cl in hydrogen chloride (Cl) 103.0; ΔH 159.2 - 186.2 = -27.0 kcal/mol